## Computed isomers (gas phase, 298.15 K, ±1.2 kJ/mol)

### C17H27N2PSSi

| isomer | relative enthalpy (kJ/mol) |
| --- | --- |
| CCC[P@](C)c1nsnc1[C@@H](C)c1ccccc1[Si](C)(C)C | 2 |
| CCC[P@](C)c1nsnc1[C@H](C)c1ccccc1[Si](C)(C)C | 0 |

### C13H22O

| isomer | relative enthalpy (kJ/mol) |
| --- | --- |
| C=C[C@H](OC/C=C\C1CCC1)C(C)C | 5 |
| C=C[C@H](OC/C=C/C1CCC1)C(C)C | 0 |

### C13H19NO2

| isomer | relative enthalpy (kJ/mol) |
| --- | --- |
| CO/C(Cc1ccc(C)cc1)=N\CCCO | 15 |
| CO/C(Cc1ccc(C)cc1)=N/CCCO | 0 |

### C5H12N2

| isomer | relative enthalpy (kJ/mol) |
| --- | --- |
| CC(C)C/N=C\N | 5 |
| CC(C)C/N=C/N | 0 |

### C13H22N4O2S

| isomer | relative enthalpy (kJ/mol) |
| --- | --- |
| CS(=O)(=O)[C@H]1CCCCC[C@@H](CNc2cncnn2)C1 | 12 |
| CS(=O)(=O)[C@H]1CCCCC[C@H](CNc2cncnn2)C1 | 0 |

### C13H12N6OS2

| isomer | relative enthalpy (kJ/mol) |
| --- | --- |
| Oc1cncnc1C[C@H](/C=C/c1ncsn1)Cc1cnns1 | 16 |
| Oc1cncnc1C[C@H](/C=C\c1ncsn1)Cc1cnns1 | 0 |

### C15H23N3

| isomer | relative enthalpy (kJ/mol) |
| --- | --- |
| C[C@H](c1ccccc1)[C@H]1CN[C@H]2CCC[C@@]21NN | 45 |
| C[C@H](c1ccccc1)[C@H]1CN[C@@H]2CCC[C@]21NN | 44 |
| C[C@H](c1ccccc1)[C@H]1CN[C@H]2CCC[C@]21NN | 0 |
| C[C@H](c1ccccc1)[C@H]1CN[C@@H]2CCC[C@@]21NN | 0 |

### C12H16N2O2S

| isomer | relative enthalpy (kJ/mol) |
| --- | --- |
| O=C(Oc1cnsn1)[C@H]1CC[C@H]2CCC[C@H]2C1 | 13 |
| O=C(Oc1cnsn1)[C@H]1CC[C@H]2CCC[C@@H]2C1 | 3 |
| O=C(Oc1cnsn1)[C@H]1CC[C@@H]2CCC[C@@H]2C1 | 3 |
| O=C(Oc1cnsn1)[C@H]1CC[C@@H]2CCC[C@H]2C1 | 0 |